Bond dissociation enthalpies, calculated (gas phase, 298.15 K, some bonds left out, from a machine-learned potential, ±0.5 kcal/mol)

FC(F)(F)C(c1ccccc1)C1CO1

bond,radicals formed,bond dissociation enthalpy (kcal/mol)
C-C,FC(F)(F)[CH]c1ccccc1 + [CH]1CO1,84.7
C-C,F[C](F)F + [CH](c1ccccc1)C1CO1,85.1
C-H,FC(F)(F)[C](c1ccccc1)C1CO1 + hydrogen atom ([H]),91.4
C-C,FC(F)(F)[CH]C1CO1 + phenyl radical ([c]1ccccc1),101.2
C-H,FC(F)(F)C([C]1CO1)c1ccccc1 + hydrogen atom ([H]),103.2
C-H,FC(F)(F)C(c1ccccc1)C1[CH]O1 + hydrogen atom ([H]),104.6
C-H,FC(F)(F)C(c1c[c]ccc1)C1CO1 + hydrogen atom ([H]),112.9
C-H,FC(F)(F)C(c1[c]cccc1)C1CO1 + hydrogen atom ([H]),112.9
C-H,FC(F)(F)C(c1cc[c]cc1)C1CO1 + hydrogen atom ([H]),112.9
C-F,fluorine atom ([F]) + F[C](F)C(c1ccccc1)C1CO1,126.8

COc1cccc(C=CCBr)c1

bond,radicals formed,bond dissociation enthalpy (kcal/mol)
C-Br,[CH2]C=Cc1cccc(OC)c1 + bromine atom ([Br]),52.1
C-O,methyl radical ([CH3]) + [O]c1cccc(C=CCBr)c1,66.0
C-H,COc1cccc(C=C[CH]Br)c1 + hydrogen atom ([H]),82.3
C-H,[CH2]Oc1cccc(C=CCBr)c1 + hydrogen atom ([H]),97.7
C-C,[CH]=Cc1cccc(OC)c1 + [CH2]Br,101.2
C-O,methoxy radical (C[O]) + BrCC=Cc1c[c]ccc1,102.0
C-H,COc1cccc([C]=CCBr)c1 + hydrogen atom ([H]),104.4
C-H,COc1cccc(C=[C]CBr)c1 + hydrogen atom ([H]),107.6
C-H,COc1[c]c(C=CCBr)ccc1 + hydrogen atom ([H]),112.2
C-H,COc1c[c]cc(C=CCBr)c1 + hydrogen atom ([H]),112.6
C-H,COc1[c]ccc(C=CCBr)c1 + hydrogen atom ([H]),113.2
C-H,COc1cc[c]c(C=CCBr)c1 + hydrogen atom ([H]),113.4
C-C,COc1c[c]ccc1 + [CH]=CCBr,117.5

CSc1cnc(SC)cn1

bond,radicals formed,bond dissociation enthalpy (kcal/mol)
C-S,methyl radical ([CH3]) + CSc1cnc([S])cn1,70.2
C-S,C[S] + CSc1cn[c]cn1,84.8
C-H,[CH2]Sc1cnc(SC)cn1 + hydrogen atom ([H]),94.5
C-H,CSc1[c]nc(SC)cn1 + hydrogen atom ([H]),107.5

O=[N+]([O-])c1coc(Cl)n1

bond,radicals formed,bond dissociation enthalpy (kcal/mol)
C-N,O=[N+][O-] + Clc1n[c]co1,73.0
C-Cl,O=[N+]([O-])c1co[c]n1 + chlorine atom ([Cl]),99.9
C-H,O=[N+]([O-])c1[c]oc(Cl)n1 + hydrogen atom ([H]),124.3

CS(=O)(=O)C1CCCC(c2ccccc2)N1

bond,radicals formed,bond dissociation enthalpy (kcal/mol)
C-S,C[S](=O)=O + [CH]1CCCC(c2ccccc2)N1,66.6
C-S,methyl radical ([CH3]) + O=[S](=O)C1CCCC(c2ccccc2)N1,69.8
C-H,CS(=O)(=O)C1CCC[C](c2ccccc2)N1 + hydrogen atom ([H]),83.5
C-H,CS(=O)(=O)[C]1CCCC(c2ccccc2)N1 + hydrogen atom ([H]),87.7
C-C,CS(=O)(=O)C1CCC[CH]N1 + phenyl radical ([c]1ccccc1),97.1
N-H,CS(=O)(=O)C1CCCC(c2ccccc2)[N]1 + hydrogen atom ([H]),97.1
C-H,CS(=O)(=O)C1C[CH]CC(c2ccccc2)N1 + hydrogen atom ([H]),99.5
C-H,CS(=O)(=O)C1CC[CH]C(c2ccccc2)N1 + hydrogen atom ([H]),101.0
C-H,[CH2]S(=O)(=O)C1CCCC(c2ccccc2)N1 + hydrogen atom ([H]),104.3
C-H,CS(=O)(=O)C1CCCC(c2c[c]ccc2)N1 + hydrogen atom ([H]),112.5
C-H,CS(=O)(=O)C1CCCC(c2cc[c]cc2)N1 + hydrogen atom ([H]),112.9
C-H,CS(=O)(=O)C1CCCC(c2[c]cccc2)N1 + hydrogen atom ([H]),112.9